# Bonds broken and formed (calculated, isolated molecules, 298.15 K, bond dissociation enthalpies in kcal/mol, ±0.6 kcal/mol)

COC(=O)c1ccc2nc(C(=O)O)[nH]c2c1 + ammonia (N) → Nc1ccc2nc(C(=O)O)[nH]c2c1 + methyl formate (COC=O); broken C-C in COC(=O)c1ccc2nc(C(=O)O)[nH]c2c1 108.4, N-H in ammonia (N) 107.2; formed C-N in Nc1ccc2nc(C(=O)O)[nH]c2c1 104.5, C-H in methyl formate (COC=O) 99.4; ΔH 215.6 - 203.9 = 11.7 kcal/mol